Conformers (computed, isolated molecules, atoms numbered as in the SMILES, hydrogens last, machine-learned potential, ±0.4 kJ/mol)

CC(=O)[C@@H]1O[C@H]1N(C)C

| conformer | shape | energy above the lowest (kJ/mol) |
| --- | --- | --- |
| 1 | C1-C2-C4-O5 13°; O5-C6-N7-C8 48° | 0.0 |
| 2 | C1-C2-C4-O5 12°; O5-C6-N7-C8 159° | 1.4 |

C[S@@](=O)C[C@@](N)([SiH3])C#N

| conformer | shape | energy above the lowest (kJ/mol) |
| --- | --- | --- |
| 1 | C1-S2-C4-C5 -171°; S2-C4-C5-N6 73°; C4-C5-N6-H15 -173°; hydrogen bond N6-H···O3 2.10 Å | 0.0 |
| 2 | C1-S2-C4-C5 -170°; S2-C4-C5-N6 -66°; C4-C5-N6-H15 171° | 5.6 |
| 3 | C1-S2-C4-C5 95°; S2-C4-C5-N6 62°; C4-C5-N6-H15 -60° | 8.1 |
| 4 | C1-S2-C4-C5 -173°; S2-C4-C5-N6 66°; C4-C5-N6-H15 66°; hydrogen bond N6-H···O3 2.20 Å | 9.1 |
| 5 | C1-S2-C4-C5 100°; S2-C4-C5-N6 59°; C4-C5-N6-H15 -60° | 13.8 |

O=[N+]([O-])[C@@H]1CCC[C@@H](Oc2ccoc2Cl)CC1

| conformer | shape | energy above the lowest (kJ/mol) |
| --- | --- | --- |
| 1 | O1-N2-C4-C5 79°; C7-C8-O9-C10 -174°; C8-O9-C10-C11 45° | 0.0 |
| 2 | O1-N2-C4-C5 76°; C7-C8-O9-C10 -67°; C8-O9-C10-C11 -59° | 0.4 |
| 3 | O1-N2-C4-C5 66°; C7-C8-O9-C10 -163°; C8-O9-C10-C11 -106° | 4.1 |
| 4 | O1-N2-C4-C5 -110°; C7-C8-O9-C10 -72°; C8-O9-C10-C11 112° | 5.1 |
| 5 | O1-N2-C4-C5 -122°; C7-C8-O9-C10 -169°; C8-O9-C10-C11 -128° | 6.7 |

O=[N+]([O-])[C@@H]1CCC[C@H](Oc2ccoc2Cl)CC1

| conformer | shape | energy above the lowest (kJ/mol) |
| --- | --- | --- |
| 1 | O1-N2-C4-C5 72°; C7-C8-O9-C10 165°; C8-O9-C10-C11 -71° | 0.0 |
| 2 | O1-N2-C4-C5 82°; C7-C8-O9-C10 60°; C8-O9-C10-C11 47° | 1.7 |
| 3 | O1-N2-C4-C5 70°; C7-C8-O9-C10 69°; C8-O9-C10-C11 -113° | 4.2 |
| 4 | O1-N2-C4-C5 69°; C7-C8-O9-C10 68°; C8-O9-C10-C11 -106° | 4.4 |
| 5 | O1-N2-C4-C5 76°; C7-C8-O9-C10 62°; C8-O9-C10-C11 -118° | 4.6 |